**Computed bond strengths (gas phase, 298.15 K, ±0.5 kcal/mol)**

**NC(=O)N1CCC(N)C1**

bond: radicals formed | bond dissociation enthalpy (kcal/mol)
- N-H: [NH]C(=O)N1CCC(N)C1 + hydrogen atom, [H] | 107.7
- N-H: [NH]C1CCN(C(N)=O)C1 + hydrogen atom, [H] | 101.0
- C-H: NC(=O)N1C[CH]C(N)C1 + hydrogen atom, [H] | 100.1
- C-N: amino radical, [NH2] + NC1CCN([C]=O)C1 | 96.5
- C-H: N[C]1CCN(C(N)=O)C1 + hydrogen atom, [H] | 92.2
- C-H: NC(=O)N1[CH]CC(N)C1 + hydrogen atom, [H] | 92.1
- C-H: NC(=O)N1[CH]C(N)CC1 + hydrogen atom, [H] | 91.4
- C-N: N[C]=O + NC1CC[N]C1 | 89.2
- C-N: NC(=O)N1C[CH]CC1 + amino radical, [NH2] | 86.2

**NC(=O)N1CCC(S)C1**

- N-H: [NH]C(=O)N1CCC(S)C1 + hydrogen atom, [H] | 107.6
- C-H: NC(=O)N1C[CH]C(S)C1 + hydrogen atom, [H] | 98.2
- C-N: amino radical, [NH2] + O=[C]N1CCC(S)C1 | 96.7
- C-H: NC(=O)N1CC[C](S)C1 + hydrogen atom, [H] | 93.3
- C-H: NC(=O)N1[CH]CC(S)C1 + hydrogen atom, [H] | 91.2
- C-H: NC(=O)N1[CH]C(S)CC1 + hydrogen atom, [H] | 89.9
- C-N: N[C]=O + SC1CC[N]C1 | 88.8
- S-H: NC(=O)N1CCC([S])C1 + hydrogen atom, [H] | 87.8
- C-S: NC(=O)N1C[CH]CC1 + sulfanyl radical, [SH] | 73.3

**NC(=O)N1CCCC1**

- N-H: [NH]C(=O)N1CCCC1 + hydrogen atom, [H] | 107.3
- C-H: NC(=O)N1C[CH]CC1 + hydrogen atom, [H] | 98.8
- C-N: amino radical, [NH2] + O=[C]N1CCCC1 | 96.2
- C-H: NC(=O)N1[CH]CCC1 + hydrogen atom, [H] | 90.9
- C-N: N[C]=O + C1CC[N]C1 | 88.8